Tautomers, computed (isolated molecules, 298.15 K, machine-learned potential, ±0.6 kcal/mol)

| tautomer A | tautomer B | ΔH (A to B) (kcal/mol) | ΔG (A to B) (kcal/mol) | B at equilibrium (%) |
| --- | --- | --- | --- | --- |
| CC(=O)Nc1ccc2cc(C)oc2c1 | CC(O)=Nc1ccc2cc(C)oc2c1 | 10.6 | 11.2 | <1 |
| CC(=O)Nc1ccc2cc(C)oc2c1 | C=C(O)Nc1ccc2cc(C)oc2c1 | 24.4 | 25.0 | <1 |